**Calculated bond dissociation enthalpy by substituent (gas phase, 298.15 K, ±0.5 kcal/mol)**

substituent: molecule | product | bond dissociation enthalpy (kcal/mol)
methoxycarbonyl: COC(=O)c1ccc2ccc(CN)nc2c1 | COC(=O)c1ccc2[c]cc(CN)nc2c1 + [H] | 112.4
hydroxy: NCc1ccc2ccc(O)cc2n1 | NCc1c[c]c2ccc(O)cc2n1 + [H] | 112.2
acetyl: CC(=O)c1ccc2ccc(CN)nc2c1 | CC(=O)c1ccc2[c]cc(CN)nc2c1 + [H] | 112.4
dimethylamino: CN(C)c1ccc2ccc(CN)nc2c1 | CN(C)c1ccc2[c]cc(CN)nc2c1 + [H] | 112.0
acetamido: CC(=O)Nc1ccc2ccc(CN)nc2c1 | CC(=O)Nc1ccc2[c]cc(CN)nc2c1 + [H] | 112.3
mercapto: NCc1ccc2ccc(S)cc2n1 | NCc1c[c]c2ccc(S)cc2n1 + [H] | 112.3
H: NCc1ccc2ccccc2n1 | NCc1c[c]c2ccccc2n1 + [H] | 112.2
methylthio: CSc1ccc2ccc(CN)nc2c1 | CSc1ccc2[c]cc(CN)nc2c1 + [H] | 112.2
vinyl: C=Cc1ccc2ccc(CN)nc2c1 | C=Cc1ccc2[c]cc(CN)nc2c1 + [H] | 112.2
formyl: NCc1ccc2ccc(C=O)cc2n1 | NCc1c[c]c2ccc(C=O)cc2n1 + [H] | 112.5
carboxy: NCc1ccc2ccc(C(=O)O)cc2n1 | NCc1c[c]c2ccc(C(=O)O)cc2n1 + [H] | 112.4
methoxy: COc1ccc2ccc(CN)nc2c1 | COc1ccc2[c]cc(CN)nc2c1 + [H] | 112.1
ethynyl: C#Cc1ccc2ccc(CN)nc2c1 | C#Cc1ccc2[c]cc(CN)nc2c1 + [H] | 112.3
trifluoromethyl: NCc1ccc2ccc(C(F)(F)F)cc2n1 | NCc1c[c]c2ccc(C(F)(F)F)cc2n1 + [H] | 112.5
cyclopropyl: NCc1ccc2ccc(C3CC3)cc2n1 | NCc1c[c]c2ccc(C3CC3)cc2n1 + [H] | 112.1
bromo: NCc1ccc2ccc(Br)cc2n1 | NCc1c[c]c2ccc(Br)cc2n1 + [H] | 112.4
chloro: NCc1ccc2ccc(Cl)cc2n1 | NCc1c[c]c2ccc(Cl)cc2n1 + [H] | 112.4
carbamoyl: NCc1ccc2ccc(C(N)=O)cc2n1 | NCc1c[c]c2ccc(C(N)=O)cc2n1 + [H] | 112.4
phenyl: NCc1ccc2ccc(-c3ccccc3)cc2n1 | NCc1c[c]c2ccc(-c3ccccc3)cc2n1 + [H] | 112.2
cyano: N#Cc1ccc2ccc(CN)nc2c1 | N#Cc1ccc2[c]cc(CN)nc2c1 + [H] | 112.6
ethyl: CCc1ccc2ccc(CN)nc2c1 | CCc1ccc2[c]cc(CN)nc2c1 + [H] | 112.1
acetoxy: CC(=O)Oc1ccc2ccc(CN)nc2c1 | CC(=O)Oc1ccc2[c]cc(CN)nc2c1 + [H] | 112.3
isopropyl: CC(C)c1ccc2ccc(CN)nc2c1 | CC(C)c1ccc2[c]cc(CN)nc2c1 + [H] | 112.1
methyl: Cc1ccc2ccc(CN)nc2c1 | Cc1ccc2[c]cc(CN)nc2c1 + [H] | 112.1
amino: NCc1ccc2ccc(N)cc2n1 | NCc1c[c]c2ccc(N)cc2n1 + [H] | 112.0
aminomethyl: NCc1ccc2ccc(CN)nc2c1 | NCc1ccc2[c]cc(CN)nc2c1 + [H] | 112.1
tert-butyl: CC(C)(C)c1ccc2ccc(CN)nc2c1 | CC(C)(C)c1ccc2[c]cc(CN)nc2c1 + [H] | 112.1
methylsulfonyl: CS(=O)(=O)c1ccc2ccc(CN)nc2c1 | CS(=O)(=O)c1ccc2[c]cc(CN)nc2c1 + [H] | 112.6
nitro: NCc1ccc2ccc([N+](=O)[O-])cc2n1 | NCc1c[c]c2ccc([N+](=O)[O-])cc2n1 + [H] | 112.6
hydroxymethyl: NCc1ccc2ccc(CO)cc2n1 | NCc1c[c]c2ccc(CO)cc2n1 + [H] | 112.2
fluoro: NCc1ccc2ccc(F)cc2n1 | NCc1c[c]c2ccc(F)cc2n1 + [H] | 112.3

dimethylamino: CN(C)C1CC(=O)N1 | CN(C)C1CC(=O)[N]1 + [H] | 108.5
acetoxy: CC(=O)OC1CC(=O)N1 | CC(=O)OC1CC(=O)[N]1 + [H] | 113.3
trifluoromethyl: O=C1CC(C(F)(F)F)N1 | O=C1CC(C(F)(F)F)[N]1 + [H] | 111.2
4-methoxyphenyl: COc1ccc(C2CC(=O)N2)cc1 | COc1ccc(C2CC(=O)[N]2)cc1 + [H] | 109.2
tert-butyl: CC(C)(C)C1CC(=O)N1 | CC(C)(C)C1CC(=O)[N]1 + [H] | 108.0
cyano: N#CC1CC(=O)N1 | N#CC1CC(=O)[N]1 + [H] | 110.8
4-pyridyl: O=C1CC(c2ccncc2)N1 | O=C1CC(c2ccncc2)[N]1 + [H] | 109.6
ethynyl: C#CC1CC(=O)N1 | C#CC1CC(=O)[N]1 + [H] | 109.9
dimethylphosphino: CP(C)C1CC(=O)N1 | CP(C)C1CC(=O)[N]1 + [H] | 103.7
methoxymethyl: COCC1CC(=O)N1 | COCC1CC(=O)[N]1 + [H] | 109.7
nitro: O=C1CC([N+](=O)[O-])N1 | O=C1CC([N+](=O)[O-])[N]1 + [H] | 113.3
fluoromethyl: O=C1CC(CF)N1 | O=C1CC(CF)[N]1 + [H] | 109.9
phenoxy: O=C1CC(Oc2ccccc2)N1 | O=C1CC(Oc2ccccc2)[N]1 + [H] | 111.5
chloromethyl: O=C1CC(CCl)N1 | O=C1CC(CCl)[N]1 + [H] | 109.7
allyl: C=CCC1CC(=O)N1 | C=CCC1CC(=O)[N]1 + [H] | 108.9
dihydroxyboryl: O=C1CC(B(O)O)N1 | O=C1CC(B(O)O)[N]1 + [H] | 105.4
4-chlorophenyl: O=C1CC(c2ccc(Cl)cc2)N1 | O=C1CC(c2ccc(Cl)cc2)[N]1 + [H] | 109.5
methoxycarbonyl: COC(=O)C1CC(=O)N1 | COC(=O)C1CC(=O)[N]1 + [H] | 109.8
vinyl: C=CC1CC(=O)N1 | C=CC1CC(=O)[N]1 + [H] | 109.7
2-thienyl: O=C1CC(c2cccs2)N1 | O=C1CC(c2cccs2)[N]1 + [H] | 109.8
ethyl: CCC1CC(=O)N1 | CCC1CC(=O)[N]1 + [H] | 108.5
phenyl: O=C1CC(c2ccccc2)N1 | O=C1CC(c2ccccc2)[N]1 + [H] | 109.4
isopropenyl: C=C(C)C1CC(=O)N1 | C=C(C)C1CC(=O)[N]1 + [H] | 109.2
4-nitrophenyl: O=C1CC(c2ccc([N+](=O)[O-])cc2)N1 | O=C1CC(c2ccc([N+](=O)[O-])cc2)[N]1 + [H] | 109.6
fluoro: O=C1CC(F)N1 | O=C1CC(F)[N]1 + [H] | 113.1
silyl: O=C1CC([SiH3])N1 | O=C1CC([SiH3])[N]1 + [H] | 104.0
2-furyl: O=C1CC(c2ccco2)N1 | O=C1CC(c2ccco2)[N]1 + [H] | 109.5
acetamido: CC(=O)NC1CC(=O)N1 | CC(=O)NC1CC(=O)[N]1 + [H] | 110.0
2-hydroxyethyl: O=C1CC(CCO)N1 | O=C1CC(CCO)[N]1 + [H] | 108.7
mercapto: O=C1CC(S)N1 | O=C1CC(S)[N]1 + [H] | 108.9
benzyl: O=C1CC(Cc2ccccc2)N1 | O=C1CC(Cc2ccccc2)[N]1 + [H] | 108.8
trimethylsilyl: C[Si](C)(C)C1CC(=O)N1 | C[Si](C)(C)C1CC(=O)[N]1 + [H] | 102.0
aminomethyl: NCC1CC(=O)N1 | NCC1CC(=O)[N]1 + [H] | 108.4
4-fluorophenyl: O=C1CC(c2ccc(F)cc2)N1 | O=C1CC(c2ccc(F)cc2)[N]1 + [H] | 109.4
cyanomethyl: N#CCC1CC(=O)N1 | N#CCC1CC(=O)[N]1 + [H] | 109.7
cyclobutyl: O=C1CC(C2CCC2)N1 | O=C1CC(C2CCC2)[N]1 + [H] | 108.4
amino: NC1CC(=O)N1 | NC1CC(=O)[N]1 + [H] | 109.1
propynyl: CC#CC1CC(=O)N1 | CC#CC1CC(=O)[N]1 + [H] | 109.7
methylthio: CSC1CC(=O)N1 | CSC1CC(=O)[N]1 + [H] | 107.8
difluoromethyl: O=C1CC(C(F)F)N1 | O=C1CC(C(F)F)[N]1 + [H] | 110.3

H: CC(=O)C(O)OC(F)(F)F | CC(=O)[C](O)OC(F)(F)F + [H] | 86.1
2-furyl: O=C(Cc1ccco1)C(O)OC(F)(F)F | O=C(Cc1ccco1)[C](O)OC(F)(F)F + [H] | 86.0
methoxy: COCC(=O)C(O)OC(F)(F)F | COCC(=O)[C](O)OC(F)(F)F + [H] | 86.4
methyl: CCC(=O)C(O)OC(F)(F)F | CCC(=O)[C](O)OC(F)(F)F + [H] | 85.9
hydroxy: O=C(CO)C(O)OC(F)(F)F | O=C(CO)[C](O)OC(F)(F)F + [H] | 84.6
cyanomethyl: N#CCCC(=O)C(O)OC(F)(F)F | N#CCCC(=O)[C](O)OC(F)(F)F + [H] | 84.8